Tautomeric equilibria (computed, isolated molecules, 298.15 K, ±0.03 eV):

tautomer A: tautomer B | ΔH (A to B) (eV) | ΔG (A to B) (eV) | B at equilibrium (%)
- CC(=O)OCC=Cc1cccc(N)c1: C=C(O)OCC=Cc1cccc(N)c1 | 1.131 | 1.149 | <1
- CC(=O)OCC=Cc1cccc(S(C)(=O)=O)c1: C=C(O)OCC=Cc1cccc(S(C)(=O)=O)c1 | 1.195 | 1.151 | <1